# Geometry (calculated, isolated molecules, Å, at the energy minimum)

38
C14H21NOSi
H -0.40 -0.57 1.64
H 2.86 -3.22 0.84
H 3.01 0.61 -0.68
H 2.24 0.53 2.88
H -3.54 1.32 1.22
H 1.47 2.97 -1.66
H -1.45 2.25 0.38
H 0.15 -2.21 1.97
C 0.18 -1.41 1.24
H 2.22 2.48 0.59
C -1.87 1.39 -0.12
H 0.71 1.69 0.99
H 3.80 -0.01 2.26
N -4.87 -0.75 0.20
H -0.01 1.53 -2.83
C -1.22 0.83 -1.21
H -3.45 -1.67 -1.84
C -1.81 -0.29 -1.82
C -3.00 -0.82 -1.35
H -0.33 -1.75 0.34
Si 1.94 -0.92 0.88
H 2.79 -1.11 3.20
C 0.10 1.34 -1.77
O 1.29 -0.71 -2.33
H 0.01 3.27 -0.73
H -5.03 -1.71 -0.02
C 1.97 0.52 -0.35
H -5.07 -0.56 1.17
C 2.77 -0.32 2.45
H 2.44 -2.66 -0.79
C 0.73 2.50 -1.01
H -1.32 -0.75 -2.66
C 2.88 -2.36 0.16
H 3.93 -2.10 -0.02
C 1.43 1.85 0.19
C -3.64 -0.25 -0.24
C 1.15 0.23 -1.59
C -3.06 0.86 0.37
SMILES: C[Si](C)(C)[C@@H]1CC[C@H](c2ccc(N)cc2)C1=O

31
C12H15BO3
H -0.94 2.86 2.58
H -0.24 -0.83 2.10
H -1.27 -4.00 -1.14
H 2.93 2.05 0.55
H 0.04 -0.61 -3.39
C 0.96 1.84 2.19
O 0.84 4.26 1.41
C -1.17 0.99 1.45
C -0.79 -3.18 -3.69
H 1.62 1.81 3.06
O 2.60 2.96 0.55
B 1.50 3.07 1.33
C -0.64 -2.40 -2.42
C -0.02 -0.36 -1.26
C -0.92 -2.98 -1.18
C 1.17 0.57 1.41
H 1.27 4.94 0.88
H -1.30 -2.59 -4.45
H -2.16 0.63 1.71
C -0.53 1.85 2.54
H 0.34 0.66 -1.31
C -0.19 -1.08 -2.44
H -1.36 -4.09 -3.53
C -0.16 -0.15 1.24
O 2.24 0.21 0.94
C -0.75 -2.26 -0.00
H 0.18 -3.46 -4.09
H -1.26 1.56 0.52
H -0.98 -2.73 0.95
C -0.31 -0.94 -0.03
H -0.69 1.39 3.52
SMILES: Cc1ccc([C@@H]2CC[C@H](B(O)O)C2=O)cc1

33
C14H16O3
C 1.81 2.08 0.69
H 2.38 4.47 2.38
H -2.88 -2.50 0.40
C 2.14 4.50 1.32
H -1.91 -0.89 1.88
C -0.94 2.40 0.54
C -1.26 -0.03 -0.02
H -2.29 0.32 -0.18
H -0.29 -2.93 -2.86
C -1.45 -2.20 -1.21
C -0.49 -3.20 -1.83
H -2.36 -2.21 -1.81
H 2.88 1.95 0.73
O -0.29 -0.34 -2.24
H -2.01 2.54 0.48
O 1.21 -2.48 -0.28
H 1.66 5.45 1.11
H 2.45 -4.19 -1.11
C 0.84 -3.24 -1.13
H -1.35 -3.31 0.68
C -1.29 -1.15 1.03
H -0.91 -4.21 -1.84
C -1.80 -2.40 0.28
H -0.27 -1.32 1.38
C 1.00 1.00 0.37
O 1.61 -4.25 -1.58
C -0.12 3.48 0.86
C 1.26 3.34 0.95
C -0.90 -0.78 -1.30
C -0.39 1.15 0.30
H 1.44 0.03 0.17
H 3.08 4.47 0.77
H -0.57 4.45 1.05
SMILES: Cc1ccc([C@@H]2CC[C@H](CC(=O)O)C2=O)cc1